# Calculated conformers (gas phase, atoms numbered as in the SMILES, hydrogens last, machine-learned potential, ±0.004 eV)

## O=C(O)CCOc1ccncn1

conformer	shape	energy above the lowest (eV)
1	O1-C2-O3-H13 1°; O1-C2-C4-C5 23°; C2-C4-C5-O6 69°; C4-C5-O6-C7 -177°; C5-O6-C7-C8 177°	0.000
2	O1-C2-O3-H13 0°; O1-C2-C4-C5 0°; C2-C4-C5-O6 -175°; C4-C5-O6-C7 -80°; C5-O6-C7-C8 -178°	0.005
3	O1-C2-O3-H13 1°; O1-C2-C4-C5 23°; C2-C4-C5-O6 68°; C4-C5-O6-C7 81°; C5-O6-C7-C8 180°	0.009
4	O1-C2-O3-H13 0°; O1-C2-C4-C5 0°; C2-C4-C5-O6 179°; C4-C5-O6-C7 180°; C5-O6-C7-C8 179°	0.017
5	O1-C2-O3-H13 -1°; O1-C2-C4-C5 121°; C2-C4-C5-O6 -55°; C4-C5-O6-C7 -79°; C5-O6-C7-C8 177°	0.026

## CNc1cccc2ccccc12

conformer	shape	energy above the lowest (eV)
1	C1-N2-C3-C4 12°	0.000
2	C1-N2-C3-C4 105°	0.120